# Geometry, computed (isolated molecules, Å, at the energy minimum)

## FC(F)(F)Oc1ncc(Cl)c(S)n1, C5H2ClF3N2OS

Rotational constants (GHz): 1.468, 0.308, 0.266

15
FC(F)(F)Oc1ncc(Cl)c(S)n1
C 0.116 -0.005 0.522
O 0.503 -0.024 1.830
H 1.270 -0.127 -2.478
F 1.882 -0.111 3.471
F 2.530 0.911 1.701
F 2.380 -1.236 1.714
C -0.798 0.037 -1.939
Cl -1.393 0.062 -3.548
N -1.198 0.096 0.401
C 0.551 -0.063 -1.672
C -1.668 0.118 -0.843
C 1.827 -0.116 2.152
N 1.029 -0.085 -0.423
S -3.387 0.251 -1.101
H -3.645 0.291 0.212

## CC(=O)N[C@H]1C[C@H](C(F)(F)F)CCC1=O, C9H12F3NO2

Rotational constants (GHz): 0.916, 0.421, 0.320

27
CC(=O)N[C@H]1C[C@H](C(F)(F)F)CCC1=O
C 2.357 1.446 -0.311
H -0.615 1.024 1.363
C 1.962 -0.069 1.679
C -3.782 -0.392 -1.695
C 1.657 -1.426 1.030
H -2.157 -1.345 0.070
H 0.204 -0.444 -1.165
C 0.198 -1.520 0.673
N -1.728 -0.575 -0.417
F 3.617 1.666 0.093
F 1.951 2.547 -0.947
H -4.341 0.468 -2.051
C -0.317 -0.398 -0.205
C -2.350 0.021 -1.468
H 1.532 2.018 1.489
O -1.776 0.827 -2.181
H 3.030 0.021 1.867
H -3.804 -1.157 -2.470
H 2.241 -1.542 0.116
H -4.247 -0.790 -0.796
O -0.534 -2.392 1.089
H 1.900 -2.243 1.705
H 1.464 -0.032 2.649
F 2.413 0.463 -1.224
C -0.007 0.954 0.459
H -0.326 1.746 -0.216
C 1.459 1.125 0.864

## COC[C@H]1C=C(c2ccncc2)C1, C11H13NO

Rotational constants (GHz): 2.609, 0.313, 0.293

26
COC[C@H]1C=C(c2ccncc2)C1
H 1.658 0.521 -2.477
C -2.952 3.053 1.762
C -0.672 -1.146 0.670
H -3.522 3.833 1.268
H 3.881 -0.262 -3.226
C 2.159 -2.074 -0.378
C 2.126 -0.327 -1.996
H -2.520 0.529 2.189
C -0.713 0.362 -0.791
O -2.690 2.052 0.806
H -0.739 1.139 -1.542
C -1.701 -0.036 0.282
H -3.534 2.656 2.600
C -1.958 0.984 1.362
H -0.250 -1.040 1.671
C 0.179 -0.590 -0.456
C 3.409 -2.432 -0.869
H -1.002 1.348 1.763
C 1.488 -0.993 -0.947
N 4.023 -1.801 -1.870
H 3.943 -3.269 -0.436
H -2.022 3.477 2.153
H -1.027 -2.167 0.535
H -2.649 -0.422 -0.095
C 3.372 -0.765 -2.414
H 1.713 -2.630 0.436

## CO[C@](O)(CO)c1ccco1, C7H10O4

Rotational constants (GHz): 1.935, 0.813, 0.758

21
CO[C@](O)(CO)c1ccco1
H 0.226 -1.654 -2.094
C 1.782 0.922 0.197
H -2.216 -2.213 0.945
C 0.542 2.745 -0.121
H -0.491 -0.585 2.443
H -1.376 -1.199 -2.722
H 2.601 0.239 0.332
H 0.079 3.701 -0.276
C -1.114 -0.767 1.571
H 2.700 2.969 -0.043
O -1.168 -0.930 -0.737
C 0.470 0.585 0.173
H 0.300 -2.474 0.769
H -1.891 -0.006 1.508
O -0.306 1.686 -0.018
C -0.584 -0.928 -2.032
C -0.251 -0.715 0.315
O -1.655 -2.068 1.712
H -0.203 0.062 -2.285
C 1.829 2.341 0.002
O 0.728 -1.712 0.361

## N[C@H]1SCCC[C@H]1O, C5H11NOS

Rotational constants (GHz): 2.228, 1.800, 1.238

19
N[C@H]1SCCC[C@H]1O
C -1.023 -1.506 0.558
C -0.160 0.771 1.245
O 1.915 0.591 -0.034
H 1.471 0.580 -2.433
H 0.702 -1.135 1.777
H -1.158 1.215 1.177
C 0.562 1.015 -0.076
H -1.200 0.692 -1.267
H -1.095 -2.558 0.830
H 1.901 -0.373 -0.077
H 0.602 2.087 -0.272
H -0.824 -0.785 2.567
H -2.037 -1.127 0.417
C -0.157 0.370 -1.257
N 0.477 0.759 -2.486
H 0.378 1.305 2.027
C -0.288 -0.703 1.619
H 0.098 0.258 -3.277
S -0.164 -1.457 -1.037

## COC[C@@H]1CC[C@H](NC(C)=O)CC1, C10H19NO2

Rotational constants (GHz): 1.279, 0.420, 0.370

32
COC[C@@H]1CC[C@H](NC(C)=O)CC1
C 0.918 -2.057 -1.471
H -2.852 1.145 2.568
H -0.389 -4.308 -1.763
H 0.678 -2.294 -2.516
H -0.631 -0.116 -2.650
H -2.418 2.415 3.735
C 1.463 1.321 0.344
H 1.896 -2.501 -1.242
H 1.726 -0.172 -1.966
H -0.891 -4.366 -0.059
H 1.738 1.575 1.367
O -0.065 -2.610 -0.620
C 0.127 1.986 0.009
H -1.576 0.868 3.762
C -0.126 -4.011 -0.743
N -0.908 1.614 0.963
H -1.284 2.067 -1.617
O -0.215 3.064 2.552
C 0.970 -0.555 -1.269
H 0.698 -0.629 0.859
C -0.972 2.176 2.198
H 0.405 2.048 -2.100
H -1.146 -0.352 -0.999
H 0.832 -4.471 -0.482
H 2.227 1.747 -0.313
H -1.512 0.840 0.756
C 1.403 -0.189 0.149
C -2.034 1.613 3.112
C -0.315 1.614 -1.402
H 0.242 3.066 0.092
H 2.378 -0.632 0.362
C -0.365 0.103 -1.614